## Deprotonation enthalpies (calculated, isolated molecules, 298.15 K, from a machine-learned potential, ±2 kJ/mol)

### CSc1c[nH]c(=O)nc1N

ion formed: atom, deprotonation enthalpy (kJ/mol)
CSc1c[n-]c(=O)nc1N: N, 1421
CSc1c[nH]c(=O)nc1[NH-]: N, 1445

### C[Si](C)(C)c1c[nH]c(=O)nc1N

C[Si](C)(C)c1c[n-]c(=O)nc1N: N, 1431
C[Si](C)(C)c1c[nH]c(=O)nc1[NH-]: N, 1432